# Computed isomers of C11H11N7O5 (gas phase, 298.15 K, ±0.04 eV)

isomer	relative enthalpy (eV)
C#CN(O)c1cc(CNC)nn1[C@@H](C(=O)O)C(=O)c1nnon1	3.676
CNc1cc([N+](=O)[O-])c(OC(=O)c2cc(NC(C)=O)n[nH]2)nn1	0.000